Computed reaction thermochemistry (isolated molecules, 298.15 K, from a machine-learned potential, ±0.04 eV):

reaction	type	heat of reaction (eV)	ΔG (eV)
CC(=O)c1ccccc1N(C)C + hydroxylamine, NO → CC(=NO)c1ccccc1N(C)C + water, O	oxime formation	-0.518	-0.450
CC(=O)c1ccccc1N(C)C + nitric acid, O[N+](=O)[O-] → CC(=O)c1c(N(C)C)cccc1[N+](=O)[O-] + water, O	nitration of the aromatic ring with nitric acid	-1.204	-1.137
CN(C)c1ccc(-c2ccccc2)cn1 + nitric acid, O[N+](=O)[O-] → CN(C)c1ccc(-c2cccc([N+](=O)[O-])c2)cn1 + water, O	nitration of the aromatic ring with nitric acid	-1.342	-1.275
CN(C)c1ccc(-c2ccccc2)cn1 + chlorine, ClCl → CN(CCl)c1ccc(-c2ccccc2)cn1 + hydrogen chloride, Cl	chlorination of a saturated carbon	-1.434	-1.375